**Geometry, calculated (gas phase, Å, at the energy minimum)**

43
C14H25NS3
C 0.8376 -1.8044 -2.8877
C 1.0684 -1.8889 1.4031
H 0.7624 2.7207 0.9425
H 3.0302 -1.6203 2.2274
H -1.5172 2.2281 -0.1572
H -0.1059 -0.6345 -4.4369
C -0.5890 3.0969 2.6099
S 0.2862 0.5211 -0.5788
H -1.8192 -0.5062 -1.0171
H -1.0796 0.1434 -2.4695
N -0.2481 -1.2644 1.4924
H 1.5286 2.7794 2.5094
C 0.3165 -1.6321 -4.3089
C -0.3786 -1.8315 -1.9633
H 0.9526 -2.9358 1.6818
C 2.0359 -1.1860 2.3383
H 1.3694 -2.7547 -2.8114
C 2.0650 0.3110 2.0509
S -1.6807 -2.7174 -2.9009
H -0.1654 -2.4118 -1.0679
C -0.8817 -0.4439 -1.5728
C 0.6399 2.4202 1.9863
C -0.7742 -2.6790 -4.4835
H 1.4678 -1.8473 0.3812
H -0.2886 4.0529 3.0426
H -3.1785 2.3372 0.4020
H -0.9393 -1.7717 0.9546
C -1.7651 3.3710 1.6746
C -0.2831 0.1380 1.1559
S -2.0420 0.5689 1.4334
H -1.4715 -2.4366 -5.2816
H -1.5397 4.2412 1.0520
H 1.1062 -1.7572 -5.0495
C 0.6514 0.8938 2.1186
H 1.7139 -1.3486 3.3691
H -0.9345 2.4802 3.4414
H 0.2537 0.6484 3.1087
H -0.3468 -3.6622 -4.6739
H 2.6879 0.8228 2.7869
H 2.5058 0.4993 1.0691
H -2.6284 3.6414 2.2850
C -2.1457 2.2296 0.7328
H 1.5233 -1.0108 -2.5892
SMILES: C1CC[C@@H]2CCCN[C@@]2(SC[C@@H]2CCCS2)SC1